Bonds broken and formed, calculated (isolated molecules, 298.15 K, bond dissociation enthalpies in kJ/mol, ±1.9 kJ/mol)

N#CCB(O)O + methane (C) -> CCB(O)O + hydrogen cyanide (C#N)
Broken: C-C in N#CCB(O)O 502, C-H in methane (C) 438
Formed: C-C in CCB(O)O 353, C-H in hydrogen cyanide (C#N) 528
ΔH = 940 - 881 = 59 kJ/mol

N#CCC(F)(F)F + hydrogen peroxide (OO) -> N#CC(O)C(F)(F)F + water (O)
Broken: C-H in N#CCC(F)(F)F 408, O-O in hydrogen peroxide (OO) 210
Formed: C-O in N#CC(O)C(F)(F)F 362, H-O in water (O) 496
ΔH = 618 - 858 = -240 kJ/mol

N#CCC(F)F + hydrogen peroxide (OO) -> OCC(F)F + N#CO
Broken: C-C in N#CCC(F)F 500, O-O in hydrogen peroxide (OO) 210
Formed: C-O in OCC(F)F 401, C-O in N#CO 492
ΔH = 710 - 893 = -183 kJ/mol